## Computed reaction thermochemistry (isolated molecules, 298.15 K, machine-learned potential, ±0.7 kcal/mol)

{"reaction": "CC(=O)Nc1nc(C)c[nH]1 + ClCl = CC(=O)Nc1nc(CCl)c[nH]1 + Cl", "heat_of_reaction_kcal_per_mol": -26.9}
{"reaction": "CC(=O)Nc1nc(C)c[nH]1 + O[N+](=O)[O-] = CC(=O)Nc1nc(C)c([N+](=O)[O-])[nH]1 + O", "heat_of_reaction_kcal_per_mol": -29.7}
{"reaction": "CC(=O)Nc1nc(C)c[nH]1 + C = CC + Cc1c[nH]c(NC=O)n1", "heat_of_reaction_kcal_per_mol": 9.4}